## Enthalpies of isomers, calculated (isolated molecules, 298.15 K, machine-learned potential, ±0.3 kcal/mol)

### C16H13N

| isomer | relative enthalpy (kcal/mol) |
| --- | --- |
| C/C(=C\c1ccc(C#N)cc1)c1ccccc1 | 0.7 |
| C/C(=C/c1ccc(C#N)cc1)c1ccccc1 | 0.0 |

### C6H7ClO4

| isomer | relative enthalpy (kcal/mol) |
| --- | --- |
| O=C(O)/C=C\C(=O)OCCCl | 3.1 |
| O=C(O)/C=C/C(=O)OCCCl | 0.0 |

### C4H7BOS

| isomer | relative enthalpy (kcal/mol) |
| --- | --- |
| C#CCB[S@@](C)=O | 7.8 |
| C#CBC[S@@](C)=O | 0.0 |